Conformers (computed, isolated molecules, atoms numbered as in the SMILES, hydrogens last, ±0.1 kcal/mol)

**CNCS(=O)(=O)c1cnn[nH]1**

conformer,shape,relative energy (kcal/mol)
1,C1-N2-C3-S4 -174°; N2-C3-S4-O5 -48°; C3-S4-C7-C8 130°,0.00
2,C1-N2-C3-S4 74°; N2-C3-S4-O5 170°; C3-S4-C7-C8 -67°,0.73
3,C1-N2-C3-S4 68°; N2-C3-S4-O5 51°; C3-S4-C7-C8 -76°,0.77
4,C1-N2-C3-S4 -69°; N2-C3-S4-O5 -168°; C3-S4-C7-C8 -74°,0.78
5,C1-N2-C3-S4 67°; N2-C3-S4-O5 169°; C3-S4-C7-C8 -81°,0.80

**CNCS(=O)(=O)c1nnno1**

conformer,shape,relative energy (kcal/mol)
1,C1-N2-C3-S4 -69°; N2-C3-S4-O5 46°; C3-S4-C7-N8 2°,0.00
2,C1-N2-C3-S4 70°; N2-C3-S4-O5 158°; C3-S4-C7-N8 -14°,0.46
3,C1-N2-C3-S4 66°; N2-C3-S4-O5 49°; C3-S4-C7-N8 -6°,1.11

**CNCSC#C[C@H](C[C@H](O)[C@H]1CNCO1)n1nnnc1C#N**

conformer,shape,relative energy (kcal/mol)
1,C1-N2-C3-S4 60°; N2-C3-S4-C5 49°; C6-C7-C8-C9 -176°; C7-C8-C9-O10 -52°; C8-C9-O10-H33 -176°,0.00
2,C1-N2-C3-S4 -63°; N2-C3-S4-C5 -62°; C6-C7-C8-C9 -40°; C7-C8-C9-O10 76°; C8-C9-O10-H33 54°; hydrogen bond N2-H···O10 2.12 Å,1.71
3,C1-N2-C3-S4 -63°; N2-C3-S4-C5 -173°; C6-C7-C8-C9 -179°; C7-C8-C9-O10 -51°; C8-C9-O10-H33 -177°,3.78
4,C1-N2-C3-S4 63°; N2-C3-S4-C5 -83°; C6-C7-C8-C9 -175°; C7-C8-C9-O10 -45°; C8-C9-O10-H33 -142°; hydrogen bond O10-H···N13 2.04 Å,4.41
5,C1-N2-C3-S4 -61°; N2-C3-S4-C5 87°; C6-C7-C8-C9 175°; C7-C8-C9-O10 74°; C8-C9-O10-H33 -86°,5.59

**CNCSC#C[C@H](C[C@H](O)[C@@H]1CNCO1)n1nnnc1C#N**

conformer,shape,relative energy (kcal/mol)
1,C1-N2-C3-S4 173°; N2-C3-S4-C5 -62°; C6-C7-C8-C9 -56°; C7-C8-C9-O10 -69°; C8-C9-O10-H33 -70°,0.00
2,C1-N2-C3-S4 65°; N2-C3-S4-C5 -162°; C6-C7-C8-C9 -61°; C7-C8-C9-O10 -79°; C8-C9-O10-H33 -165°; hydrogen bond O10-H···O15 2.11 Å,1.19
3,C1-N2-C3-S4 80°; N2-C3-S4-C5 65°; C6-C7-C8-C9 174°; C7-C8-C9-O10 -59°; C8-C9-O10-H33 -72°; hydrogen bond O10-H···O15 2.26 Å,1.34
4,C1-N2-C3-S4 64°; N2-C3-S4-C5 -85°; C6-C7-C8-C9 176°; C7-C8-C9-O10 -150°; C8-C9-O10-H33 -77°; hydrogen bond O10-H···O15 2.16 Å,1.68
5,C1-N2-C3-S4 -77°; N2-C3-S4-C5 -59°; C6-C7-C8-C9 -176°; C7-C8-C9-O10 -50°; C8-C9-O10-H33 86°; hydrogen bond O10-H···N17 2.24 Å,1.89

**CNCSC#C[C@H](C[C@@H](O)[C@@H]1CNCO1)n1nnnc1C#N**

conformer,shape,relative energy (kcal/mol)
1,C1-N2-C3-S4 -174°; N2-C3-S4-C5 -54°; C6-C7-C8-C9 -79°; C7-C8-C9-O10 38°; C8-C9-O10-H33 64°; hydrogen bond O10-H···N2 1.89 Å,0.00
2,C1-N2-C3-S4 -59°; N2-C3-S4-C5 -48°; C6-C7-C8-C9 166°; C7-C8-C9-O10 62°; C8-C9-O10-H33 179°,0.10
3,C1-N2-C3-S4 -180°; N2-C3-S4-C5 77°; C6-C7-C8-C9 64°; C7-C8-C9-O10 59°; C8-C9-O10-H33 -178°,2.54
4,C1-N2-C3-S4 -65°; N2-C3-S4-C5 177°; C6-C7-C8-C9 -176°; C7-C8-C9-O10 -48°; C8-C9-O10-H33 78°,3.50
5,C1-N2-C3-S4 -64°; N2-C3-S4-C5 179°; C6-C7-C8-C9 162°; C7-C8-C9-O10 59°; C8-C9-O10-H33 175°,4.35

**CNCS[C@H]1C[C@H](C(=O)[C@H](C(=O)O)c2cnccn2)[C@](Cl)(NO)C1**

conformer,shape,relative energy (kcal/mol)
1,C1-N2-C3-S4 179°; N2-C3-S4-C5 63°; C3-S4-C5-C6 67°; C6-C7-C8-O9 -31°; C7-C8-C10-C11 -79°; hydrogen bond O13-H···N19 1.74 Å,0.00
2,C1-N2-C3-S4 176°; N2-C3-S4-C5 71°; C3-S4-C5-C6 161°; C6-C7-C8-O9 -32°; C7-C8-C10-C11 -71°,2.30
3,C1-N2-C3-S4 60°; N2-C3-S4-C5 -97°; C3-S4-C5-C6 172°; C6-C7-C8-O9 -13°; C7-C8-C10-C11 -59°,4.21
4,C1-N2-C3-S4 -170°; N2-C3-S4-C5 -77°; C3-S4-C5-C6 -63°; C6-C7-C8-O9 -1°; C7-C8-C10-C11 -99°; hydrogen bond N22-H···N19 2.09 Å,5.16
5,C1-N2-C3-S4 -76°; N2-C3-S4-C5 -62°; C3-S4-C5-C6 166°; C6-C7-C8-O9 -21°; C7-C8-C10-C11 -70°,5.70